## Computed conformers (isolated molecules, atoms numbered as in the SMILES, hydrogens last, ±0.4 kJ/mol)

### C#Cc1nc(O)n[nH]1

conformer: shape, energy above the lowest (kJ/mol)
- 1: N4-C5-O6-H10 0°, 0.0
- 2: N4-C5-O6-H10 180°, 2.1

### C#Cc1nc(OC(=O)[C@]2(OCC)NCO[C@H](Cl)[C@H]2C#N)c[nH]1

- 1: N4-C5-O6-C7 -169°; C5-O6-C7-O8 0°; O6-C7-C9-O10 -17°; C7-C9-O10-C11 -66°; C9-O10-C11-C12 158°; C7 on C9 equatorial; O10 on C9 axial; Cl17 on C16 equatorial; C19 on C18 equatorial, 0.0
- 2: N4-C5-O6-C7 68°; C5-O6-C7-O8 10°; O6-C7-C9-O10 -37°; C7-C9-O10-C11 -61°; C9-O10-C11-C12 176°; C7 on C9 equatorial; O10 on C9 axial; Cl17 on C16 equatorial; C19 on C18 equatorial, 7.8
- 3: N4-C5-O6-C7 -80°; C5-O6-C7-O8 2°; O6-C7-C9-O10 -27°; C7-C9-O10-C11 -69°; C9-O10-C11-C12 170°; hydrogen bond N13-H···O8 2.19 Å, 21.2
- 4: N4-C5-O6-C7 -89°; C5-O6-C7-O8 -4°; O6-C7-C9-O10 -82°; C7-C9-O10-C11 62°; C9-O10-C11-C12 164°; C7 on C9 axial; O10 on C9 equatorial; Cl17 on C16 axial; C19 on C18 axial, 21.8
- 5: N4-C5-O6-C7 -180°; C5-O6-C7-O8 2°; O6-C7-C9-O10 -85°; C7-C9-O10-C11 42°; C9-O10-C11-C12 73°; C7 on C9 axial; O10 on C9 equatorial; Cl17 on C16 axial; C19 on C18 axial, 25.8

### C#Cc1nc(OC(=O)[C@]2(OCC)NCO[C@@H](Cl)[C@H]2C#N)c[nH]1

- 1: N4-C5-O6-C7 176°; C5-O6-C7-O8 4°; O6-C7-C9-O10 89°; C7-C9-O10-C11 -64°; C9-O10-C11-C12 105°; C7 on C9 axial; O10 on C9 equatorial; Cl17 on C16 equatorial; C19 on C18 axial, 0.0
- 2: N4-C5-O6-C7 -178°; C5-O6-C7-O8 -4°; O6-C7-C9-O10 -75°; C7-C9-O10-C11 -57°; C9-O10-C11-C12 108°; C7 on C9 axial; O10 on C9 equatorial; Cl17 on C16 equatorial; C19 on C18 axial, 0.7
- 3: N4-C5-O6-C7 177°; C5-O6-C7-O8 -1°; O6-C7-C9-O10 -77°; C7-C9-O10-C11 -67°; C9-O10-C11-C12 108°; hydrogen bond N13-H···O8 2.18 Å, 9.0
- 4: N4-C5-O6-C7 177°; C5-O6-C7-O8 0°; O6-C7-C9-O10 -100°; C7-C9-O10-C11 53°; C9-O10-C11-C12 175°, 11.4
- 5: N4-C5-O6-C7 -177°; C5-O6-C7-O8 -3°; O6-C7-C9-O10 -94°; C7-C9-O10-C11 40°; C9-O10-C11-C12 74°; C7 on C9 axial; O10 on C9 equatorial; Cl17 on C16 equatorial; C19 on C18 axial, 16.6

### C#Cc1nc(OC(=O)[C@H]2CN[C@H](C)SC2)nc(C#N)c1CN

- 1: N4-C5-O6-C7 95°; C5-O6-C7-O8 -1°; O6-C7-C9-C10 68°; C17-C20-C21-N22 -96°; C20-C21-N22-H36 170°; C7 on C9 equatorial; C13 on C12 equatorial, 0.0
- 2: N4-C5-O6-C7 90°; C5-O6-C7-O8 0°; O6-C7-C9-C10 -57°; C17-C20-C21-N22 93°; C20-C21-N22-H36 172°; C7 on C9 equatorial; C13 on C12 equatorial, 3.7
- 3: N4-C5-O6-C7 -104°; C5-O6-C7-O8 4°; O6-C7-C9-C10 -68°; C17-C20-C21-N22 -94°; C20-C21-N22-H36 70°; C7 on C9 equatorial; C13 on C12 equatorial, 4.2
- 4: N4-C5-O6-C7 -74°; C5-O6-C7-O8 -8°; O6-C7-C9-C10 161°; C17-C20-C21-N22 -95°; C20-C21-N22-H36 72°, 9.1
- 5: N4-C5-O6-C7 86°; C5-O6-C7-O8 2°; O6-C7-C9-C10 67°; C17-C20-C21-N22 -100°; C20-C21-N22-H36 61°, 10.9

### C#Cc1nc(OC(=O)[C@H]2CN[C@@H](C)SC2)nc(C#N)c1CN

- 1: N4-C5-O6-C7 -88°; C5-O6-C7-O8 -2°; O6-C7-C9-C10 159°; C17-C20-C21-N22 -102°; C20-C21-N22-H36 -59°; C7 on C9 equatorial; C13 on C12 axial, 0.0
- 2: N4-C5-O6-C7 87°; C5-O6-C7-O8 3°; O6-C7-C9-C10 77°; C17-C20-C21-N22 -91°; C20-C21-N22-H36 170°; C7 on C9 equatorial; C13 on C12 axial, 2.4
- 3: N4-C5-O6-C7 -86°; C5-O6-C7-O8 0°; O6-C7-C9-C10 80°; C17-C20-C21-N22 -93°; C20-C21-N22-H36 72°; C7 on C9 equatorial; C13 on C12 axial, 3.2
- 4: N4-C5-O6-C7 95°; C5-O6-C7-O8 -1°; O6-C7-C9-C10 -68°; C17-C20-C21-N22 -86°; C20-C21-N22-H36 74°; C7 on C9 equatorial; C13 on C12 axial, 5.1
- 5: N4-C5-O6-C7 -88°; C5-O6-C7-O8 0°; O6-C7-C9-C10 -68°; C17-C20-C21-N22 -93°; C20-C21-N22-H36 70°; C7 on C9 equatorial; C13 on C12 axial, 5.8

### C#Cc1nc(O[C@H](C[N+](=O)[O-])OC)ns1

- 1: N4-C5-O6-C7 -171°; C5-O6-C7-C8 -85°; O6-C7-C8-N9 179°; C7-C8-N9-O10 -42°; O6-C7-O12-C13 -74°, 0.0
- 2: N4-C5-O6-C7 13°; C5-O6-C7-C8 -87°; O6-C7-C8-N9 179°; C7-C8-N9-O10 -44°; O6-C7-O12-C13 -74°, 4.1
- 3: N4-C5-O6-C7 -178°; C5-O6-C7-C8 -99°; O6-C7-C8-N9 70°; C7-C8-N9-O10 -93°; O6-C7-O12-C13 -69°, 6.0
- 4: N4-C5-O6-C7 -175°; C5-O6-C7-C8 -76°; O6-C7-C8-N9 -56°; C7-C8-N9-O10 -99°; O6-C7-O12-C13 -66°, 9.6